# Calculated isomers (gas phase, 298.15 K)

## C8H16N2O2 (±0.01 eV)

isomer: enthalpy above the lowest of these (eV)
- CN(/C=C\[N+](=O)[O-])CC(C)(C)C: 0.229
- CN(/C=C/[N+](=O)[O-])CC(C)(C)C: 0.000

## C10H10OS (±0.01 eV)

- O[C@H]1C=C[C@@H](c2cccs2)C=C1: 0.000
- O[C@H]1C=C[C@H](c2cccs2)C=C1: 0.002

## C10H13NOS2 (±0.03 eV)

- C=C[C@@H](N/C=C\[S@](C)=O)c1cccs1: 2.940
- CSCC(=O)Nc1cccc(SC)c1: 0.345
- CSCNC(=O)c1cccc(SC)c1: 0.427
- Nc1ccc(CSSC[C@@H]2CO2)cc1: 1.671
- CSC(NC(=O)c1ccccc1)SC: 0.490
- NC(=O)CSSCCc1ccccc1: 0.000
- CC(=O)NCSSCc1ccccc1: 0.095
- CC(=O)CSSCc1ccc(N)cc1: 0.442

## C9H10BrF3 (±0.02 eV)

- C#C[C@@H]1CCCC[C@@]1(Br)C(F)(F)F: 0.204
- C#C[C@@H]1CC[C@@H](Br)[C@@H](C(F)(F)F)C1: 0.000

## C3H7NO3 (±0.014 eV)

- CC(=O)ONCO: 1.792
- CNC(=O)OCO: 0.000
- CCOC[N+](=O)[O-]: 3.629
- C[C@@H](OO)C(N)=O: 2.584
- NCCOC(=O)O: 0.059
- COC(=O)NCO: 0.125
- NCOCC(=O)O: 0.534
- COC(=O)OCN: 0.319

## C15H13NO2 (±0.03 eV)

- O=Cc1cccc(C(=O)NCc2ccccc2)c1: 0.000
- C=C[C@@H](OC(=O)CC#CC)c1ccc(C#N)cc1: 2.481
- C=C(C)c1ccc(-c2ccc([N+](=O)[O-])cc2)cc1: 3.099
- CC(=O)Oc1cccc(/C=C/c2ccncc2)c1: 0.513